Acidities of ON=CN1CCCCC1 (calculated, isolated molecules, 298.15 K, ±0.5 kcal/mol):

| ion formed | atom | deprotonation enthalpy (kcal/mol) |
| --- | --- | --- |
| [O-]N=CN1CCCCC1 | O | 368.0 |